**Geometry, computed (gas phase, Å, at the energy minimum)**

c1ccc(O[C@H]2CC[C@@H]2c2ccccc2)cc1, C16H16O:

Rotational constants (GHz): 0.640, 0.382, 0.266

33
C16H16O
C 0.0272 1.5401 0.9575
H -2.1703 -1.2775 -2.3592
H 2.9085 -0.0845 -3.1207
C -3.7929 -1.1243 -0.9661
H 2.7121 1.5966 2.4715
H 0.3667 2.3464 2.9214
H -0.6143 0.0551 -1.0213
H -5.2010 -0.7888 0.6241
O -1.2622 1.1757 1.3864
H 0.0040 1.9121 -0.0713
H 2.2178 1.3312 -1.2353
C 2.0381 1.7597 1.6352
H -3.6312 0.5765 1.9736
C 2.4715 -1.9295 -2.1129
C -1.6171 -0.1075 -0.6580
C -2.0372 0.4120 0.5625
C -3.3312 0.1612 1.0222
C 2.1553 0.2542 -1.1428
C -2.5048 -0.8731 -1.4139
H -4.4717 -1.7200 -1.5588
C 2.0059 -2.5088 -0.9381
C 1.2005 0.5414 1.1685
H 2.7754 -2.5507 -2.9432
C 1.6130 -1.7062 0.1273
H 1.2384 -2.1613 1.0351
C 2.5459 -0.5438 -2.2117
H 1.9446 -3.5846 -0.8519
H 2.5954 2.1984 0.8095
C -4.2003 -0.6020 0.2605
H 0.9479 -0.0752 2.0329
C 1.6785 -0.3158 0.0403
C 0.7206 2.5169 1.9064
H 0.6669 3.5760 1.6704

C=CC[SiH2]c1ccco1, C7H10OSi:

Rotational constants (GHz): 2.236, 0.958, 0.814

19
C7H10OSi
C 0.4638 -1.0685 2.0154
H 1.7031 0.5834 1.4577
H -1.3342 -1.1308 -2.2179
C 1.6395 -0.4944 1.2910
H 1.2199 -2.1718 -0.8851
H -2.8235 1.1489 -2.5262
H -1.4331 -0.8407 2.9027
H -0.6466 0.7062 2.2634
O -0.0117 1.5560 -0.9126
C 0.0346 0.2069 -1.1893
Si 1.4870 -0.7562 -0.5603
H 2.7297 -0.3229 -1.2322
H -1.3463 3.0853 -1.2950
H 0.4704 -2.1415 2.1734
C -1.0917 -0.1401 -1.8748
C -1.1679 2.0347 -1.4322
C -0.5949 -0.3640 2.4165
H 2.5747 -0.9368 1.6403
C -1.8727 1.0463 -2.0348

CN(C)[C@H](Cc1cccs1)N=O, C8H12N2OS:

Rotational constants (GHz): 1.708, 0.456, 0.431

24
C8H12N2OS
H 2.1805 -1.6127 -1.6464
O -1.5200 -1.1240 -1.4512
H 0.5614 -0.5589 -3.3777
H -0.5709 0.9203 -0.9123
H 0.0587 1.1112 -3.0683
H -0.9646 -1.7129 2.2800
C -1.2827 -0.6819 2.3271
C 0.8835 0.4079 -2.9706
S -1.3956 1.8369 1.9573
H 1.1222 -0.6875 1.0549
C 2.4197 -0.5735 -1.3975
H 3.2284 -0.2430 -2.0473
H 2.7801 -0.5327 -0.3731
N -0.4322 -1.1828 -0.9281
C -2.6061 1.1196 2.9334
C -0.6183 0.3257 1.6851
C -2.4238 -0.2278 3.0458
N 1.2978 0.3389 -1.5771
C 0.1843 0.1664 -0.6793
H 1.2514 1.0663 0.9274
C 0.5775 0.2194 0.7918
H -3.3774 1.7273 3.3744
H -3.0741 -0.8701 3.6187
H 1.7200 0.7679 -3.5671

CCO[C@]12CCO[C@H](C#N)[C@H]1C[C@](F)(Cl)N2, C10H14ClFN2O2:

Rotational constants (GHz): 0.632, 0.401, 0.307

30
C10H14ClFN2O2
H 0.1344 -2.5985 3.7885
C 1.4098 1.5189 0.4057
C 0.5675 0.6957 -3.5556
H -0.0831 1.8845 -1.9717
H 2.3813 1.1500 -1.4857
C -0.1401 0.8317 -2.2752
N 1.1748 0.5823 -4.5323
C 0.5396 -0.0372 -1.2109
H -3.2778 0.5263 -1.5710
H -1.3530 -1.5530 2.1021
C -0.2970 -0.0564 0.0713
Cl 2.4273 1.3407 1.8819
O 0.2122 -1.1605 0.8043
C -0.2861 -1.3134 2.1245
C 0.4967 -2.4268 2.7764
H -0.1528 -0.3847 2.6892
H -2.0072 -1.2161 -0.4202
H 0.3895 -3.3473 2.2063
C -1.7941 -0.1770 -0.1689
C -2.2425 0.7225 -1.3062
H -2.1411 1.7761 -1.0284
N 0.0494 1.2292 0.6373
F 1.5524 2.8352 0.0468
O -1.4849 0.4663 -2.4812
H 2.5085 -0.1840 -0.3295
C 1.8509 0.5830 -0.7230
H 1.5519 -2.1661 2.8217
H -2.3487 0.0746 0.7373
H 0.6625 -1.0492 -1.5888
H -0.3003 1.4531 1.5553